Computed enthalpies of isomers (gas phase, 298.15 K, from a machine-learned potential, ±0.3 kcal/mol)

C11H13BrN4O5S3

isomer: ΔH relative to the lowest isomer listed (kcal/mol)
- O=C[C@H](CC(=O)N[C@@H]1CNCS1)S(=O)(=O)c1nc(NC(=O)Br)cs1: 0.0
- O=C[C@H](CC(=O)N[C@H]1CNCS1)S(=O)(=O)c1nc(NC(=O)Br)cs1: 2.5

C10H13ClN4O5S

- CNc1nnc(OC[C@](/C=N/O)(OC)[C@H]2S[C@]2(Cl)C=O)o1: 0.0
- CNc1nnc(OC[C@](/C=N/O)(OC)[C@@H]2S[C@@]2(Cl)C=O)o1: 0.3
- CNc1nnc(OC[C@](/C=N/O)(OC)[C@H]2S[C@@]2(Cl)C=O)o1: 1.0
- CNc1nnc(OC[C@](/C=N\O)(OC)[C@H]2S[C@@]2(Cl)C=O)o1: 3.3

C10H9N

- N#Cc1ccc2c(c1)CCC2: 0.0
- c1ccc(-n2cccc2)cc1: 8.8
- c1ccc2c3c([nH]c2c1)CC3: 35.5
- CC#C[C@@H]1C=C[C@@H](C#N)C=C1: 66.9
- C#C/C=C/C=C/C=C/CC#N: 76.4